## Geometry (computed, isolated molecules, Å, at the energy minimum)

### C=CC/C(=C\c1ccc(Cl)cc1)C1CC1, C14H15Cl

Rotational constants (GHz): 1.121, 0.244, 0.210

30
C=CC/C(=C\c1ccc(Cl)cc1)C1CC1
C -0.195 0.535 -2.452
H -1.353 -1.622 -1.581
H 3.383 -0.573 3.475
C 0.515 -0.286 -3.501
H -3.453 -1.040 -0.435
H 1.489 1.168 -0.516
C -2.632 -0.333 -0.490
H -1.143 0.952 -2.773
C 2.172 -0.074 1.768
C 1.287 -0.669 3.908
H 0.880 1.883 -3.841
C 0.731 0.479 -0.159
C -0.202 -0.126 2.108
C -1.274 -0.936 -0.732
C 1.021 1.082 -3.132
H -0.846 -0.651 4.094
H 1.943 1.131 -2.574
C -0.006 -0.501 3.432
C 2.384 -0.452 3.086
C -0.191 0.062 -1.041
C -2.884 0.965 -0.329
H -2.093 1.702 -0.372
H -3.889 1.318 -0.148
H 0.037 -0.418 -4.460
C 0.881 0.077 1.248
H -1.001 -1.547 0.131
Cl 1.536 -1.137 5.557
H -1.209 0.042 1.754
H 1.088 -1.131 -3.148
H 3.024 0.100 1.124

### C=CC/C(=C/c1ccc(N)cc1)C1CC1, C14H17N

Rotational constants (GHz): 1.418, 0.284, 0.264

32
C=CC/C(=C/c1ccc(N)cc1)C1CC1
H -0.931 1.546 -4.372
C -1.087 -1.211 4.476
C 1.588 -1.383 0.152
C 0.673 -0.948 1.257
H 1.161 -1.465 -0.836
C -0.469 1.501 -3.393
H 2.372 2.951 -4.094
C -1.520 -0.586 3.383
H -1.738 0.476 3.425
C -0.769 -0.671 1.012
H 2.255 2.589 -1.711
H -1.531 -2.317 2.156
C 1.318 2.081 -1.901
H 1.127 -0.369 2.053
C -0.539 0.750 -1.080
H 0.420 -3.120 0.872
H 1.128 1.395 0.109
H -2.739 -1.105 1.712
C -1.104 0.834 -2.357
H 1.140 2.543 -5.129
H -0.854 -2.268 4.459
H 1.859 -2.720 1.918
H -2.059 0.358 -2.542
C 0.759 2.128 -3.180
H -0.957 -0.687 5.412
C 0.680 1.404 -0.873
H -2.344 0.075 -0.111
N 1.377 2.854 -4.202
C 1.144 -2.380 1.184
C -1.709 -1.245 2.047
C -1.262 0.031 -0.024
H 2.612 -1.041 0.178

### C=CC/C(=C\c1ccc(N)cc1)C1CC1, C14H17N

Rotational constants (GHz): 1.124, 0.321, 0.266

32
C=CC/C(=C\c1ccc(N)cc1)C1CC1
C -0.156 -0.489 -2.835
H -0.641 1.647 -3.201
C -1.456 -0.375 -3.593
H 2.663 -3.215 -0.770
H 0.538 -1.214 -3.243
C 0.004 1.446 3.555
H -0.083 2.652 5.184
H -0.915 -1.591 0.307
H -0.874 3.327 3.004
N -0.079 1.678 4.930
H -1.323 -2.215 -1.276
H 0.591 1.163 5.476
H 0.914 -0.488 3.755
C 0.520 0.247 3.064
H -1.611 -1.016 -4.447
C -0.418 0.712 -3.690
H -0.812 2.873 0.592
H 0.233 1.595 -1.266
C 0.545 -0.010 1.700
H 0.986 -0.933 1.349
C 1.901 -2.454 -0.860
C 0.621 -2.733 -0.618
H -2.339 -0.155 -3.011
H 0.349 -3.742 -0.325
H 0.135 0.804 -4.612
C -0.178 -0.438 -1.347
H 2.215 -1.459 -1.149
C 0.052 0.702 -0.677
C -0.440 2.127 1.282
C 0.048 0.916 0.778
C -0.474 2.389 2.643
C -0.518 -1.752 -0.698

### C=CC/C=C(\B(O)O)C1CC1, C8H13BO2

Rotational constants (GHz): 1.491, 0.691, 0.499

24
C=CC/C=C(\B(O)O)C1CC1
C -0.701 1.170 1.446
H -0.496 0.856 -2.664
C -0.112 -0.137 -2.840
C -0.540 0.509 0.106
H 1.862 -1.004 -3.401
H 1.954 0.545 -2.436
B 1.646 -0.782 0.612
H -1.517 -0.566 2.525
H 0.242 1.165 1.986
H -1.012 2.206 1.297
H -3.154 2.022 2.379
H -1.338 0.722 -0.601
C -2.903 1.001 2.637
H 2.439 -1.002 2.355
O 2.747 -1.365 0.048
H -0.627 -0.696 -3.606
H -3.623 0.443 3.217
O 1.631 -0.655 1.971
C 0.443 -0.321 -0.282
C 0.436 -0.889 -1.669
H 2.677 -1.391 -0.909
C 1.376 -0.325 -2.715
H 0.314 -1.966 -1.714
C -1.746 0.460 2.258

### C=CC/C=C(/C(N)=O)C1CC1, C9H13NO

Rotational constants (GHz): 1.472, 0.827, 0.616

24
C=CC/C=C(/C(N)=O)C1CC1
H -1.919 1.533 0.015
H 0.951 1.953 -1.037
H -1.119 -0.302 -1.452
H -0.560 0.911 -2.695
H -1.168 -2.139 0.871
C 1.151 -1.645 -0.590
C -0.740 0.689 -1.654
C -0.947 -2.861 0.097
C 0.979 -0.750 0.592
C 0.587 1.235 1.913
H 0.319 -3.499 -1.436
H -1.635 -3.685 -0.028
H 1.136 -1.073 -1.519
N 0.322 2.570 1.863
C 0.134 -2.751 -0.673
C 0.192 1.289 -0.639
C 0.586 0.531 0.582
H 2.144 -2.101 -0.530
H -0.079 2.977 1.040
C -1.228 1.798 -0.772
H 1.206 -1.170 1.566
H 0.227 3.047 2.741
O 0.847 0.672 2.961
H -1.383 2.772 -1.214

### C=CC/C=C(\C1CC1)S(C)(=O)=O, C9H14O2S

Rotational constants (GHz): 1.169, 0.623, 0.501

26
C=CC/C=C(\C1CC1)S(C)(=O)=O
H -1.064 1.341 -1.578
H 0.630 2.611 -3.042
S 0.583 -0.396 2.135
H -2.076 -0.790 0.192
C -0.821 -0.870 3.096
H 0.448 -2.525 -0.135
C 0.867 2.033 -2.156
H -1.452 -0.001 3.259
C -0.243 1.914 -1.146
C 0.198 1.314 0.149
C -0.565 -2.276 -0.407
C 2.075 1.483 -2.041
C -0.775 -1.291 -1.514
O 1.372 -1.576 1.914
H 0.855 1.910 0.771
H -1.354 -1.663 2.577
H -0.634 2.916 -0.946
H -0.422 -1.238 4.039
H -1.285 -3.072 -0.290
H -1.633 -1.413 -2.157
C -0.135 0.097 0.589
H 2.355 0.897 -1.175
H 2.817 1.610 -2.815
H 0.104 -0.882 -1.990
C -1.032 -0.878 -0.087
O 1.186 0.746 2.759